**Conformers, calculated (gas phase, atoms numbered as in the SMILES, hydrogens last, ±0.004 eV)**

C=C(C(=O)NCCO)c1[nH]nnc1[Si](C)(C)CN:

| conformer | shape | energy above the lowest (eV) |
| --- | --- | --- |
| 1 | C1-C2-C3-O4 132°; C2-C3-N5-C6 -163°; C3-N5-C6-C7 80°; N5-C6-C7-O8 57°; C6-C7-O8-H26 -79°; hydrogen bond O8-H···N18 2.06 Å | 0.000 |
| 2 | C1-C2-C3-O4 31°; C2-C3-N5-C6 178°; C3-N5-C6-C7 -159°; N5-C6-C7-O8 67°; C6-C7-O8-H26 61°; hydrogen bond N5-H···N18 2.03 Å; hydrogen bond N18-H···O8 2.17 Å | 0.067 |
| 3 | C1-C2-C3-O4 139°; C2-C3-N5-C6 171°; C3-N5-C6-C7 -97°; N5-C6-C7-O8 -60°; C6-C7-O8-H26 177°; hydrogen bond N10-H···O4 2.07 Å | 0.114 |
| 4 | C1-C2-C3-O4 -139°; C2-C3-N5-C6 -173°; C3-N5-C6-C7 -70°; N5-C6-C7-O8 84°; C6-C7-O8-H26 -41°; hydrogen bond O8-H···O4 1.89 Å; hydrogen bond N10-H···O4 2.10 Å | 0.131 |
| 5 | C1-C2-C3-O4 24°; C2-C3-N5-C6 -159°; C3-N5-C6-C7 65°; N5-C6-C7-O8 51°; C6-C7-O8-H26 169°; hydrogen bond N10-H···O8 2.03 Å | 0.173 |

C=C(C(=O)O)C(F)(F)c1c(F)cc(C(=O)C(C)C)c(Br)c1Cl:

| conformer | shape | energy above the lowest (eV) |
| --- | --- | --- |
| 1 | C1-C2-C3-O4 174°; C2-C3-O5-H25 179°; C1-C2-C6-F7 111°; C2-C6-C9-C10 -111°; C12-C13-C14-O15 -116° | 0.000 |
| 2 | C1-C2-C3-O4 -170°; C2-C3-O5-H25 -179°; C1-C2-C6-F7 -116°; C2-C6-C9-C10 -65°; C12-C13-C14-O15 -64° | 0.007 |
| 3 | C1-C2-C3-O4 3°; C2-C3-O5-H25 -179°; C1-C2-C6-F7 -114°; C2-C6-C9-C10 111°; C12-C13-C14-O15 -63° | 0.009 |
| 4 | C1-C2-C3-O4 -4°; C2-C3-O5-H25 179°; C1-C2-C6-F7 1°; C2-C6-C9-C10 -112°; C12-C13-C14-O15 -62° | 0.017 |

C=C(C(=O)O)C1(O/C=N/O)CC1:

| conformer | shape | energy above the lowest (eV) |
| --- | --- | --- |
| 1 | C1-C2-C3-O4 -40°; C2-C3-O5-H15 -9°; C1-C2-C6-O7 -56°; C2-C6-O7-C8 -73°; C6-O7-C8-N9 0°; hydrogen bond O5-H···N9 1.82 Å | 0.000 |
| 2 | C1-C2-C3-O4 173°; C2-C3-O5-H15 179°; C1-C2-C6-O7 112°; C2-C6-O7-C8 -77°; C6-O7-C8-N9 -3° | 0.027 |
| 3 | C1-C2-C3-O4 6°; C2-C3-O5-H15 -180°; C1-C2-C6-O7 -114°; C2-C6-O7-C8 77°; C6-O7-C8-N9 2° | 0.034 |